## Conformers, calculated (gas phase, atoms numbered as in the SMILES, hydrogens last, machine-learned potential, ±0.4 kJ/mol)

### NCC(=C=O)c1ccc(N)cc1

conformer	shape	relative energy (kJ/mol)
1	H13-N1-C2-C3 -56°; N1-C2-C3-C4 -114°; C2-C3-C6-C7 18°; C8-C9-N10-H19 27°	0.0
2	H13-N1-C2-C3 -60°; N1-C2-C3-C4 108°; C2-C3-C6-C7 17°; C8-C9-N10-H19 26°	3.6
3	H13-N1-C2-C3 -55°; N1-C2-C3-C4 -107°; C2-C3-C6-C7 14°; C8-C9-N10-H19 -27°	6.9

### NCC(=C=O)c1ccncc1

conformer	shape	relative energy (kJ/mol)
1	H12-N1-C2-C3 62°; N1-C2-C3-C4 -110°; C2-C3-C6-C7 -171°	0.0
2	H12-N1-C2-C3 62°; N1-C2-C3-C4 -112°; C2-C3-C6-C7 -6°	2.1

### NCC(S)=C=O

conformer	shape	relative energy (kJ/mol)
1	H7-N1-C2-C3 -58°; N1-C2-C3-S4 58°; C2-C3-S4-H11 85°	0.0
2	H7-N1-C2-C3 -169°; N1-C2-C3-S4 67°; C2-C3-S4-H11 -72°	3.8
3	H7-N1-C2-C3 -178°; N1-C2-C3-S4 -66°; C2-C3-S4-H11 85°	5.8
4	H7-N1-C2-C3 -172°; N1-C2-C3-S4 64°; C2-C3-S4-H11 92°	8.3

### NCCC(=C=O)c1ccc(Cl)cc1

conformer	shape	relative energy (kJ/mol)
1	H14-N1-C2-C3 -59°; N1-C2-C3-C4 -62°; C2-C3-C4-C5 106°; C3-C4-C7-C8 -9°	0.0
2	H14-N1-C2-C3 -174°; N1-C2-C3-C4 172°; C2-C3-C4-C5 108°; C3-C4-C7-C8 -9°	1.8
3	H14-N1-C2-C3 -68°; N1-C2-C3-C4 63°; C2-C3-C4-C5 85°; C3-C4-C7-C8 14°	2.7
4	H14-N1-C2-C3 -70°; N1-C2-C3-C4 176°; C2-C3-C4-C5 107°; C3-C4-C7-C8 -6°	3.1

### Nc1ccc(C(=C=O)CCc2ccccc2)cc1

conformer	shape	relative energy (kJ/mol)
1	H19-N1-C2-C3 -29°; C4-C5-C6-C7 20°; C5-C6-C9-C10 64°; C6-C9-C10-C11 62°; C9-C10-C11-C12 -94°	0.0
2	H19-N1-C2-C3 -156°; C4-C5-C6-C7 19°; C5-C6-C9-C10 63°; C6-C9-C10-C11 60°; C9-C10-C11-C12 -94°	0.1
3	H19-N1-C2-C3 156°; C4-C5-C6-C7 21°; C5-C6-C9-C10 63°; C6-C9-C10-C11 62°; C9-C10-C11-C12 86°	0.2
4	H19-N1-C2-C3 156°; C4-C5-C6-C7 -164°; C5-C6-C9-C10 68°; C6-C9-C10-C11 -172°; C9-C10-C11-C12 93°	3.6

### Nc1ccc(C(=C=O)COC(F)(F)F)cc1

conformer	shape	relative energy (kJ/mol)
1	H17-N1-C2-C3 -28°; C4-C5-C6-C7 18°; C5-C6-C9-O10 -78°; C6-C9-O10-C11 168°; C9-O10-C11-F12 176°	0.0
2	H17-N1-C2-C3 155°; C4-C5-C6-C7 -160°; C5-C6-C9-O10 -79°; C6-C9-O10-C11 172°; C9-O10-C11-F12 178°	0.0
3	H17-N1-C2-C3 157°; C4-C5-C6-C7 -41°; C5-C6-C9-O10 -72°; C6-C9-O10-C11 169°; C9-O10-C11-F12 178°	4.7